## Deprotonation enthalpies of C#CCPCC(F)F, computed (gas phase, 298.15 K, from a machine-learned potential, ±0.5 kcal/mol)

ion formed: atom; deprotonation enthalpy (kcal/mol)
[C-]#CCPCC(F)F: C; 368.2